Computed conformers (gas phase, atoms numbered as in the SMILES, hydrogens last, from a machine-learned potential, ±0.1 kcal/mol)

c1snnc1COc1cc(/N=N/[C@@H]2C[C@H]3CCC[C@@H]32)nnn1

{"conformer": "1", "shape": "N4-C5-C6-O7 87°; C5-C6-O7-C8 78°; C6-O7-C8-C9 -176°; C9-C10-N11-N12 33°; N11-N12-C13-C14 -132°", "energy_above_the_lowest_kcal_per_mol": 0.00}
{"conformer": "2", "shape": "N4-C5-C6-O7 88°; C5-C6-O7-C8 78°; C6-O7-C8-C9 -178°; C9-C10-N11-N12 -31°; N11-N12-C13-C14 -134°", "energy_above_the_lowest_kcal_per_mol": 0.01}
{"conformer": "3", "shape": "N4-C5-C6-O7 88°; C5-C6-O7-C8 78°; C6-O7-C8-C9 -178°; C9-C10-N11-N12 28°; N11-N12-C13-C14 -137°", "energy_above_the_lowest_kcal_per_mol": 0.02}
{"conformer": "4", "shape": "N4-C5-C6-O7 87°; C5-C6-O7-C8 78°; C6-O7-C8-C9 -179°; C9-C10-N11-N12 -37°; N11-N12-C13-C14 -141°", "energy_above_the_lowest_kcal_per_mol": 0.07}
{"conformer": "5", "shape": "N4-C5-C6-O7 -85°; C5-C6-O7-C8 -77°; C6-O7-C8-C9 176°; C9-C10-N11-N12 -139°; N11-N12-C13-C14 -137°", "energy_above_the_lowest_kcal_per_mol": 0.66}

c1snnc1CS[C@@]12CCC[C@@]13CCC[C@@H]3CC2

{"conformer": "1", "shape": "N4-C5-C6-S7 -144°; C5-C6-S7-C8 83°; C6-S7-C8-C9 -49°", "energy_above_the_lowest_kcal_per_mol": 0.00}
{"conformer": "2", "shape": "N4-C5-C6-S7 107°; C5-C6-S7-C8 -71°; C6-S7-C8-C9 -35°", "energy_above_the_lowest_kcal_per_mol": 0.03}
{"conformer": "3", "shape": "N4-C5-C6-S7 130°; C5-C6-S7-C8 -74°; C6-S7-C8-C9 69°", "energy_above_the_lowest_kcal_per_mol": 0.39}
{"conformer": "4", "shape": "N4-C5-C6-S7 65°; C5-C6-S7-C8 62°; C6-S7-C8-C9 53°", "energy_above_the_lowest_kcal_per_mol": 1.90}

c1snnc1CS[C@@]12CCC[C@@]13CCC[C@H]3CC2

{"conformer": "1", "shape": "N4-C5-C6-S7 106°; C5-C6-S7-C8 -65°; C6-S7-C8-C9 76°", "energy_above_the_lowest_kcal_per_mol": 0.00}
{"conformer": "2", "shape": "N4-C5-C6-S7 128°; C5-C6-S7-C8 -90°; C6-S7-C8-C9 -56°", "energy_above_the_lowest_kcal_per_mol": 0.22}
{"conformer": "3", "shape": "N4-C5-C6-S7 111°; C5-C6-S7-C8 -64°; C6-S7-C8-C9 76°", "energy_above_the_lowest_kcal_per_mol": 0.63}
{"conformer": "4", "shape": "N4-C5-C6-S7 -149°; C5-C6-S7-C8 87°; C6-S7-C8-C9 -47°", "energy_above_the_lowest_kcal_per_mol": 1.21}
{"conformer": "5", "shape": "N4-C5-C6-S7 117°; C5-C6-S7-C8 -176°; C6-S7-C8-C9 62°", "energy_above_the_lowest_kcal_per_mol": 1.29}

c1snnc1CS[C@@]12CCC[C@]13CCC[C@@H]3CC2

{"conformer": "1", "shape": "N4-C5-C6-S7 146°; C5-C6-S7-C8 -90°; C6-S7-C8-C9 63°", "energy_above_the_lowest_kcal_per_mol": 0.00}
{"conformer": "2", "shape": "N4-C5-C6-S7 -160°; C5-C6-S7-C8 96°; C6-S7-C8-C9 78°", "energy_above_the_lowest_kcal_per_mol": 0.09}
{"conformer": "3", "shape": "N4-C5-C6-S7 -70°; C5-C6-S7-C8 -59°; C6-S7-C8-C9 89°", "energy_above_the_lowest_kcal_per_mol": 0.51}
{"conformer": "4", "shape": "N4-C5-C6-S7 127°; C5-C6-S7-C8 164°; C6-S7-C8-C9 64°", "energy_above_the_lowest_kcal_per_mol": 1.10}
{"conformer": "5", "shape": "N4-C5-C6-S7 71°; C5-C6-S7-C8 59°; C6-S7-C8-C9 54°", "energy_above_the_lowest_kcal_per_mol": 1.19}

CO[C@@H](O)c1c[nH]c(C)c1

{"conformer": "1", "shape": "C1-O2-C3-O4 66°; O2-C3-O4-H15 76°; O2-C3-C5-C6 11°", "energy_above_the_lowest_kcal_per_mol": 0.00}
{"conformer": "2", "shape": "C1-O2-C3-O4 67°; O2-C3-O4-H15 71°; O2-C3-C5-C6 -152°", "energy_above_the_lowest_kcal_per_mol": 0.42}
{"conformer": "3", "shape": "C1-O2-C3-O4 -67°; O2-C3-O4-H15 -59°; O2-C3-C5-C6 -126°", "energy_above_the_lowest_kcal_per_mol": 0.95}
{"conformer": "4", "shape": "C1-O2-C3-O4 -66°; O2-C3-O4-H15 -58°; O2-C3-C5-C6 61°", "energy_above_the_lowest_kcal_per_mol": 2.12}
{"conformer": "5", "shape": "C1-O2-C3-O4 -53°; O2-C3-O4-H15 94°; O2-C3-C5-C6 22°", "energy_above_the_lowest_kcal_per_mol": 2.94}

C#CC[C@@H](N)CCO

{"conformer": "1", "shape": "C2-C3-C4-N5 172°; C3-C4-N5-H13 58°; C3-C4-C6-C7 172°; C4-C6-C7-O8 69°; C6-C7-O8-H19 -47°; hydrogen bond O8-H···N5 2.01 Å", "energy_above_the_lowest_kcal_per_mol": 0.00}
{"conformer": "2", "shape": "C2-C3-C4-N5 -180°; C3-C4-N5-H13 -57°; C3-C4-C6-C7 -56°; C4-C6-C7-O8 -64°; C6-C7-O8-H19 44°; hydrogen bond O8-H···N5 2.01 Å", "energy_above_the_lowest_kcal_per_mol": 0.60}
{"conformer": "3", "shape": "C2-C3-C4-N5 -58°; C3-C4-N5-H13 62°; C3-C4-C6-C7 -169°; C4-C6-C7-O8 -45°; C6-C7-O8-H19 71°", "energy_above_the_lowest_kcal_per_mol": 1.04}
{"conformer": "4", "shape": "C2-C3-C4-N5 175°; C3-C4-N5-H13 65°; C3-C4-C6-C7 -169°; C4-C6-C7-O8 -45°; C6-C7-O8-H19 71°", "energy_above_the_lowest_kcal_per_mol": 2.22}
{"conformer": "5", "shape": "C2-C3-C4-N5 -64°; C3-C4-N5-H13 57°; C3-C4-C6-C7 53°; C4-C6-C7-O8 53°; C6-C7-O8-H19 63°", "energy_above_the_lowest_kcal_per_mol": 2.38}